Isomers (computed, gas phase, 298.15 K)

C8H15NO (±0.009 eV)

| isomer | ΔH relative to the lowest isomer listed (eV) |
| --- | --- |
| CO/C=C\[C@@H]1C[C@@H]1N(C)C | 0.049 |
| CO/C=C\[C@@H]1C[C@H]1N(C)C | 0.047 |
| CO/C=C/[C@@H]1C[C@H]1N(C)C | 0.005 |
| CO/C=C/[C@@H]1C[C@@H]1N(C)C | 0.000 |

C4H8BrOP (±0.014 eV)

| isomer | ΔH relative to the lowest isomer listed (eV) |
| --- | --- |
| CC(=O)C[P@@H]CBr | 1.039 |
| CP(C)CC(=O)Br | 0.563 |
| CP(C)(=O)/C=C/Br | 0.000 |

C12H18F2N2O3 (±0.013 eV)

| isomer | ΔH relative to the lowest isomer listed (eV) |
| --- | --- |
| O=C(O)N1[C@@H](C(F)F)N[C@@H]2OCCC[C@]23CCC[C@@H]13 | 1.039 |
| O=C(O)N1[C@@H](C(F)F)N[C@@H]2OCCC[C@@]23CCC[C@H]13 | 0.204 |
| O=C(O)N1[C@@H](C(F)F)N[C@@H]2OCCC[C@]23CCC[C@H]13 | 0.139 |
| O=C(O)N1[C@@H](C(F)F)N[C@@H]2OCCC[C@@]23CCC[C@@H]13 | 0.000 |

C15H20N6O2Si (±0.04 eV)

| isomer | ΔH relative to the lowest isomer listed (eV) |
| --- | --- |
| Cc1cnnc2c([Si@@](C)(CN(C)C)C[N+](=O)[O-])c(CC#N)cnc12 | 2.971 |
| CCC[Si](C)(C)c1nc2cc(Nc3cnc(OC)cn3)nnc2o1 | 0.000 |